# Bonds broken and formed, computed (gas phase, 298.15 K, bond dissociation enthalpies in kJ/mol, ±2 kJ/mol)

CC(=O)NC(C)(N)O + ClCl -> CC(N)(O)NC(=O)CCl + Cl: ΔH -110.7 kJ/mol
  broken: C-H in CC(=O)NC(C)(N)O 412.2, Cl-Cl in ClCl 242.0
  formed: C-Cl in CC(N)(O)NC(=O)CCl 333.8, H-Cl in Cl 431.1